Conformers, computed (isolated molecules, atoms numbered as in the SMILES, hydrogens last, from a machine-learned potential, ±0.1 kcal/mol):

**C[C@H]1[C@H](Cc2ccnnn2)NCC[C@@H]1P(C)C**

| conformer | shape | energy above the lowest (kcal/mol) |
| --- | --- | --- |
| 1 | C2-C3-C4-C5 -49°; C3-C4-C5-C6 127°; C13-C14-P15-C16 -50°; C1 on C2 equatorial; C4 on C3 equatorial; P15 on C14 equatorial; hydrogen bond N11-H···N10 2.28 Å | 0.00 |
| 2 | C2-C3-C4-C5 -49°; C3-C4-C5-C6 127°; C13-C14-P15-C16 -56°; C1 on C2 equatorial; C4 on C3 equatorial; P15 on C14 equatorial; hydrogen bond N11-H···N10 2.26 Å | 0.01 |
| 3 | C2-C3-C4-C5 -49°; C3-C4-C5-C6 128°; C13-C14-P15-C16 42°; C1 on C2 equatorial; C4 on C3 equatorial; P15 on C14 equatorial; hydrogen bond N11-H···N10 2.25 Å | 0.38 |
| 4 | C2-C3-C4-C5 -64°; C3-C4-C5-C6 -90°; C13-C14-P15-C16 50°; C1 on C2 equatorial; C4 on C3 equatorial; P15 on C14 equatorial | 0.39 |

**C[C@@H]1[C@@H](Cl)[C@@H](C(=O)Oc2cnn[nH]2)C[C@H]2CC[C@H]21**

| conformer | shape | energy above the lowest (kcal/mol) |
| --- | --- | --- |
| 1 | C3-C5-C6-O7 124°; C5-C6-O8-C9 180°; C6-O8-C9-C10 177°; C1 on C2 axial; Cl4 on C3 axial; C6 on C5 equatorial; C16 on C15 axial; C17 on C18 axial; hydrogen bond N13-H···O7 2.10 Å | 0.00 |
| 2 | C3-C5-C6-O7 120°; C5-C6-O8-C9 177°; C6-O8-C9-C10 180°; hydrogen bond N13-H···O7 2.11 Å | 0.56 |
| 3 | C3-C5-C6-O7 -70°; C5-C6-O8-C9 -177°; C6-O8-C9-C10 178°; hydrogen bond N13-H···O7 2.10 Å | 1.63 |
| 4 | C3-C5-C6-O7 68°; C5-C6-O8-C9 179°; C6-O8-C9-C10 176°; hydrogen bond N13-H···O7 2.10 Å | 1.81 |

**C[C@@H]1[C@@H](Cl)[C@H](C(=O)Oc2cnn[nH]2)C[C@H]2CC[C@H]21**

| conformer | shape | energy above the lowest (kcal/mol) |
| --- | --- | --- |
| 1 | C3-C5-C6-O7 -52°; C5-C6-O8-C9 178°; C6-O8-C9-C10 -178°; C1 on C2 equatorial; Cl4 on C3 equatorial; C6 on C5 equatorial; C16 on C15 axial; C17 on C18 axial; hydrogen bond N13-H···O7 2.09 Å | 0.00 |
| 2 | C3-C5-C6-O7 135°; C5-C6-O8-C9 -179°; C6-O8-C9-C10 -179°; C1 on C2 equatorial; Cl4 on C3 equatorial; C6 on C5 equatorial; C16 on C15 axial; C17 on C18 axial; hydrogen bond N13-H···O7 2.10 Å | 0.27 |
| 3 | C3-C5-C6-O7 -59°; C5-C6-O8-C9 -180°; C6-O8-C9-C10 -7°; C1 on C2 equatorial; Cl4 on C3 equatorial; C6 on C5 equatorial; C16 on C15 axial; C17 on C18 axial | 1.57 |
| 4 | C3-C5-C6-O7 137°; C5-C6-O8-C9 -179°; C6-O8-C9-C10 9°; C1 on C2 equatorial; Cl4 on C3 equatorial; C6 on C5 equatorial; C16 on C15 axial; C17 on C18 axial | 2.05 |
| 5 | C3-C5-C6-O7 -6°; C5-C6-O8-C9 177°; C6-O8-C9-C10 -178°; hydrogen bond N13-H···O7 2.11 Å | 2.15 |